# Reaction thermochemistry, computed (isolated molecules, 298.15 K, from a machine-learned potential, ±4 kJ/mol)

reaction: type, ΔH (kJ/mol)
CC(C)c1cccc2ccc(C(=O)O)cc12 + ClCl -> CC(CCl)c1cccc2ccc(C(=O)O)cc12 + Cl: chlorination of a saturated carbon, -120
CC(C)c1cccc2ccc(C(=O)O)cc12 + C -> Cc1ccc2cccc(C(C)C)c2c1 + O=CO: exchange of groups with methane, 43
CC(C)c1cccc2ccc(C(C)(C)C)cc12 + O[N+](=O)[O-] -> CC(C)c1cccc2ccc(C(C)(C)C)c([N+](=O)[O-])c12 + O: nitration of the aromatic ring with nitric acid, -67
CC(C)c1cccc2ccc(C(C)(C)C)cc12 + C -> CC + CCc1cccc2ccc(C(C)(C)C)cc12: exchange of groups with methane, 12